# Calculated enthalpies of homolysis (gas phase, 298.15 K, machine-learned potential, ±0.4 kcal/mol)

## C#CC(=C)C1CO1

bond  radicals formed                         enthalpy of homolysis (kcal/mol)
C-H   C#CC(=C)[C]1CO1 + [H] (hydrogen atom)   95.0
C-C   C#C[C]=C + [CH]1CO1                     97.8
C-H   C#CC(=C)C1[CH]O1 + [H] (hydrogen atom)  104.4
C-H   [CH]=C(C#C)C1CO1 + [H] (hydrogen atom)  114.2
C-H   [C]#CC(=C)C1CO1 + [H] (hydrogen atom)   131.0
C-C   [C]#C + C=[C]C1CO1                      136.1

## C=C(B(O)O)C1CO1

bond  radicals formed                           enthalpy of homolysis (kcal/mol)
C-H   C=C(B(O)O)[C]1CO1 + [H] (hydrogen atom)   94.7
C-C   C=[C]B(O)O + [CH]1CO1                     103.8
C-H   C=C(B(O)O)C1[CH]O1 + [H] (hydrogen atom)  105.0
C-H   [CH]=C(B(O)O)C1CO1 + [H] (hydrogen atom)  110.0
C-B   C=[C]C1CO1 + O[B]O                        117.6
O-H   C=C(B([O])O)C1CO1 + [H] (hydrogen atom)   119.1
B-O   C=C([B]O)C1CO1 + [OH] (hydroxyl radical)  153.1